Computed reaction enthalpies from bond strengths (gas phase, 298.15 K, bond dissociation enthalpies in kcal/mol, ±0.5 kcal/mol)

O=Cc1nc(F)co1 + hydrogen fluoride, F -> O=CF + Fc1cocn1; broken C-C in O=Cc1nc(F)co1 102.7, F-H in hydrogen fluoride, F 136.3; formed C-F in O=CF 120.5, C-H in Fc1cocn1 119.7; ΔH 239.0 - 240.2 = -1.2 kcal/mol

CC#CCC=O + hydrogen fluoride, F -> fluoromethane, CF + C#CCC=O; broken C-C in CC#CCC=O 126.2, F-H in hydrogen fluoride, F 136.3; formed C-F in fluoromethane, CF 110.3, C-H in C#CCC=O 133.7; ΔH 262.5 - 244.0 = 18.5 kcal/mol